**Computed conformers (isolated molecules, atoms numbered as in the SMILES, hydrogens last, from a machine-learned potential, ±0.4 kJ/mol)**

CC(=O)c1cc(CO)nc(-c2ccccc2)n1

conformer: shape | energy above the lowest (kJ/mol)
- 1: C1-C2-C4-C5 -180°; C5-C6-C7-O8 180°; C6-C7-O8-H24 0°; N9-C10-C11-C12 0°; hydrogen bond O8-H···N9 2.00 Å | 0.0
- 2: C1-C2-C4-C5 -180°; C5-C6-C7-O8 1°; C6-C7-O8-H24 180°; N9-C10-C11-C12 -178° | 6.5

CC(=O)c1cc(S)nc(C=O)n1

- 1: C1-C2-C4-C5 180°; C5-C6-S7-H17 -180°; N8-C9-C10-O11 180° | 0.0
- 2: C1-C2-C4-C5 -179°; C5-C6-S7-H17 0°; N8-C9-C10-O11 179° | 2.7
- 3: C1-C2-C4-C5 -179°; C5-C6-S7-H17 0°; N8-C9-C10-O11 0° | 4.7
- 4: C1-C2-C4-C5 0°; C5-C6-S7-H17 -180°; N8-C9-C10-O11 0° | 21.4

CC(=O)c1cc([N+](=O)[O-])nc(C(=O)O)n1

- 1: C1-C2-C4-C5 -179°; C5-C6-N7-O8 -180°; N10-C11-C12-O13 -180°; C11-C12-O14-H20 0°; hydrogen bond O14-H···N10 2.02 Å | 0.0
- 2: C1-C2-C4-C5 180°; C5-C6-N7-O8 -180°; N10-C11-C12-O13 -180°; C11-C12-O14-H20 -180° | 6.8
- 3: C1-C2-C4-C5 180°; C5-C6-N7-O8 -179°; N10-C11-C12-O13 0°; C11-C12-O14-H20 0°; hydrogen bond O14-H···N15 2.02 Å | 7.9
- 4: C1-C2-C4-C5 180°; C5-C6-N7-O8 -179°; N10-C11-C12-O13 1°; C11-C12-O14-H20 180° | 8.9
- 5: C1-C2-C4-C5 0°; C5-C6-N7-O8 -180°; N10-C11-C12-O13 1°; C11-C12-O14-H20 0°; hydrogen bond O14-H···N15 2.01 Å | 21.1

CC(=O)c1nc(C=O)cc(CO)n1

- 1: C1-C2-C4-N5 1°; N5-C6-C7-O8 180°; C9-C10-C11-O12 179°; C10-C11-O12-H21 1°; hydrogen bond O12-H···N13 2.01 Å | 0.0
- 2: C1-C2-C4-N5 -180°; N5-C6-C7-O8 180°; C9-C10-C11-O12 -180°; C10-C11-O12-H21 -1°; hydrogen bond O12-H···N13 2.01 Å | 3.2

CC(=O)c1nc(CN)cc(S(C)(=O)=O)n1

- 1: C1-C2-C4-N5 10°; N5-C6-C7-N8 167°; C6-C7-N8-H21 163°; C9-C10-S11-C12 150° | 0.0
- 2: C1-C2-C4-N5 -11°; N5-C6-C7-N8 53°; C6-C7-N8-H21 -55°; C9-C10-S11-C12 -152° | 1.7
- 3: C1-C2-C4-N5 -175°; N5-C6-C7-N8 30°; C6-C7-N8-H21 -49°; C9-C10-S11-C12 -132° | 2.6
- 4: C1-C2-C4-N5 179°; N5-C6-C7-N8 0°; C6-C7-N8-H21 56°; C9-C10-S11-C12 133° | 3.1

CC(C)(C)c1cc(C2CC2)nc(C(C)(C)C)n1

- 1: C1-C2-C5-C6 121°; C6-C7-C8-C9 -145°; N11-C12-C13-C14 170° | 0.0
- 2: C1-C2-C5-C6 1°; C6-C7-C8-C9 146°; N11-C12-C13-C14 -97° | 0.7
- 3: C1-C2-C5-C6 -64°; C6-C7-C8-C9 -149°; N11-C12-C13-C14 175° | 4.5
- 4: C1-C2-C5-C6 166°; C6-C7-C8-C9 -146°; N11-C12-C13-C14 -174° | 4.7
- 5: C1-C2-C5-C6 176°; C6-C7-C8-C9 35°; N11-C12-C13-C14 175° | 12.3